Calculated electron affinities of radicals (isolated molecules, 298.15 K, machine-learned potential, ±0.5 kcal/mol)

radical	anion	electron affinity (kcal/mol)
N#CCC(=O)CCC(=O)[CH]N	N#CCC(=O)CCC(=O)[CH-]N	40.4
N#Cc1ccc(C(=O)C[CH]C(=O)C2CC2)cc1	N#Cc1ccc(C(=O)C[CH-]C(=O)C2CC2)cc1	51.2
N#Cc1ccc(C(=O)CCC(=O)[C]2CC2)cc1	N#Cc1ccc(C(=O)CCC(=O)[C-]2CC2)cc1	54.1
NC(=O)C(=O)CCC(=O)[C](F)F	NC(=O)C(=O)CCC(=O)[C-](F)F	57.7
N#CCC(=O)CCC(=O)[CH]Cl	N#CCC(=O)CCC(=O)[CH-]Cl	60.1
NC(=O)C(=O)[CH]CC=O	NC(=O)C(=O)[CH-]CC=O	62.5
NC(=O)C(=O)C[CH]C=O	NC(=O)C(=O)C[CH-]C=O	62.7
N#Cc1ccc(C(=O)[CH]CC(=O)C2CC2)cc1	N#Cc1ccc(C(=O)[CH-]CC(=O)C2CC2)cc1	65.3
N#CCC(=O)[CH]CC(=O)CN	N#CCC(=O)[CH-]CC(=O)CN	65.4
N#CCC(=O)C[CH]C(=O)CN	N#CCC(=O)C[CH-]C(=O)CN	65.4
NC(=O)C(=O)[CH]CC(=O)C(F)F	NC(=O)C(=O)[CH-]CC(=O)C(F)F	66.1
N#CCC(=O)[CH]CC(=O)OC(F)(F)F	N#CCC(=O)[CH-]CC(=O)OC(F)(F)F	67.3
N#CCC(=O)[CH]CC(=O)CCl	N#CCC(=O)[CH-]CC(=O)CCl	68.7
N#CCC(=O)C[CH]C(=O)CCl	N#CCC(=O)C[CH-]C(=O)CCl	69.6
NC(=O)C(=O)C[CH]C(=O)C(F)F	NC(=O)C(=O)C[CH-]C(=O)C(F)F	71.9
N#C[CH]C(=O)CCC(=O)CN	N#C[CH-]C(=O)CCC(=O)CN	73.8
N#CCC(=O)C[CH]C(=O)OC(F)(F)F	N#CCC(=O)C[CH-]C(=O)OC(F)(F)F	74.3
N#C[CH]C(=O)CCC(=O)OC(F)(F)F	N#C[CH-]C(=O)CCC(=O)OC(F)(F)F	75.7
N#C[CH]C(=O)CCC(=O)CCl	N#C[CH-]C(=O)CCC(=O)CCl	76.8
[NH]C(=O)C(=O)CCC=O	[NH-]C(=O)C(=O)CCC=O	79.5
[NH]C(=O)C(=O)CCC(=O)C(F)F	[NH-]C(=O)C(=O)CCC(=O)C(F)F	85.2